Electron affinities of radicals, computed (isolated molecules, 298.15 K, from a machine-learned potential, ±0.5 kcal/mol)

| radical | anion | electron affinity (kcal/mol) |
| --- | --- | --- |
| [S]c1ccccc1Cl | [S-]c1ccccc1Cl | 60.1 |